**Conformers, computed (isolated molecules, atoms numbered as in the SMILES, hydrogens last, ±0.1 kcal/mol)**

C=C(F)O[C@]12CCCC[C@H](CC)[C@]1([N+](=O)[O-])NC[C@H]2C#N:

conformer	shape	ΔE (kcal/mol)
1	C1-C2-O4-C5 -125°; C2-O4-C5-C6 -84°; C9-C10-C11-C12 -58°; C10-C13-N14-O15 -123°	0.00
2	C1-C2-O4-C5 141°; C2-O4-C5-C6 -40°; C9-C10-C11-C12 -58°; C10-C13-N14-O15 -119°	0.92
3	C1-C2-O4-C5 -3°; C2-O4-C5-C6 -62°; C9-C10-C11-C12 56°; C10-C13-N14-O15 -107°	1.19
4	C1-C2-O4-C5 139°; C2-O4-C5-C6 -43°; C9-C10-C11-C12 53°; C10-C13-N14-O15 -13°	1.35
5	C1-C2-O4-C5 139°; C2-O4-C5-C6 -43°; C9-C10-C11-C12 140°; C10-C13-N14-O15 -13°	2.27

C=C(F)O[C@]12CCCC[C@H](CC)[C@]1([N+](=O)[O-])NC[C@@H]2C#N:

conformer	shape	ΔE (kcal/mol)
1	C1-C2-O4-C5 -126°; C2-O4-C5-C6 -76°; C9-C10-C11-C12 -58°; C10-C13-N14-O15 -131°	0.00
2	C1-C2-O4-C5 -130°; C2-O4-C5-C6 -73°; C9-C10-C11-C12 53°; C10-C13-N14-O15 3°	1.03
3	C1-C2-O4-C5 -61°; C2-O4-C5-C6 -18°; C9-C10-C11-C12 55°; C10-C13-N14-O15 50°	1.25
4	C1-C2-O4-C5 -131°; C2-O4-C5-C6 -73°; C9-C10-C11-C12 -64°; C10-C13-N14-O15 28°	1.51

C=C(F)O[C@]12CCCC[C@H](CC)[C@@]1([N+](=O)[O-])NC[C@H]2C#N:

conformer	shape	ΔE (kcal/mol)
1	C1-C2-O4-C5 -120°; C2-O4-C5-C6 -83°; C9-C10-C11-C12 -180°; C10-C13-N14-O15 -39°	0.00
2	C1-C2-O4-C5 -115°; C2-O4-C5-C6 -83°; C9-C10-C11-C12 76°; C10-C13-N14-O15 -26°	0.43
3	C1-C2-O4-C5 144°; C2-O4-C5-C6 -54°; C9-C10-C11-C12 78°; C10-C13-N14-O15 -35°	0.70
4	C1-C2-O4-C5 -115°; C2-O4-C5-C6 -83°; C9-C10-C11-C12 180°; C10-C13-N14-O15 152°	1.71
5	C1-C2-O4-C5 -116°; C2-O4-C5-C6 -85°; C9-C10-C11-C12 64°; C10-C13-N14-O15 -139°	2.50

C=C(F)O/N=C(\CO)c1ncn[nH]1:

conformer	shape	ΔE (kcal/mol)
1	C1-C2-O4-N5 -8°; C2-O4-N5-C6 172°; N5-C6-C7-O8 -136°; C6-C7-O8-H18 -58°; N5-C6-C9-N10 -179°; hydrogen bond O8-H···N10 2.04 Å	0.00
2	C1-C2-O4-N5 -123°; C2-O4-N5-C6 -180°; N5-C6-C7-O8 -132°; C6-C7-O8-H18 -59°; N5-C6-C9-N10 180°; hydrogen bond O8-H···N10 2.07 Å	0.18
3	C1-C2-O4-N5 6°; C2-O4-N5-C6 -175°; N5-C6-C7-O8 -62°; C6-C7-O8-H18 67°; N5-C6-C9-N10 -175°	1.72

C=C(F)ONc1cccnn1:

conformer	shape	ΔE (kcal/mol)
1	C1-C2-O4-N5 1°; C2-O4-N5-C6 -116°; O4-N5-C6-C7 41°	0.00
2	C1-C2-O4-N5 129°; C2-O4-N5-C6 -129°; O4-N5-C6-C7 45°	1.32
3	C1-C2-O4-N5 0°; C2-O4-N5-C6 -107°; O4-N5-C6-C7 -154°	4.56
4	C1-C2-O4-N5 -127°; C2-O4-N5-C6 69°; O4-N5-C6-C7 -161°	5.79

C=C(F)c1cc(CN)c(C(=O)OC)nn1:

conformer	shape	ΔE (kcal/mol)
1	C1-C2-C4-C5 -180°; C5-C6-C7-N8 -98°; C6-C7-N8-H21 -65°; C6-C9-C10-O11 -31°; C9-C10-O12-C13 178°; hydrogen bond N8-H···O11 2.24 Å	0.00
2	C1-C2-C4-C5 -177°; C5-C6-C7-N8 -9°; C6-C7-N8-H21 165°; C6-C9-C10-O11 22°; C9-C10-O12-C13 -178°	0.49
3	C1-C2-C4-C5 180°; C5-C6-C7-N8 -122°; C6-C7-N8-H21 76°; C6-C9-C10-O11 49°; C9-C10-O12-C13 -179°	1.14
4	C1-C2-C4-C5 -179°; C5-C6-C7-N8 -91°; C6-C7-N8-H21 60°; C6-C9-C10-O11 126°; C9-C10-O12-C13 179°	2.40
5	C1-C2-C4-C5 -180°; C5-C6-C7-N8 -81°; C6-C7-N8-H21 -69°; C6-C9-C10-O11 126°; C9-C10-O12-C13 -180°	3.02